Calculated effects of one substituent (gas phase, 298.15 K, machine-learned potential, ±0.6 kcal/mol)

Bond dissociation enthalpy:

substituent    molecule                       product                                bond dissociation enthalpy (kcal/mol)
acetyl         CC(=O)c1cnccc1Cc1ccccc1        CC(=O)c1[c]nccc1Cc1ccccc1 + [H]        105.5
bromo          Brc1cnccc1Cc1ccccc1            Brc1[c]nccc1Cc1ccccc1 + [H]            108.4
hydroxymethyl  OCc1cnccc1Cc1ccccc1            OCc1[c]nccc1Cc1ccccc1 + [H]            107.6
acetoxy        CC(=O)Oc1cnccc1Cc1ccccc1       CC(=O)Oc1[c]nccc1Cc1ccccc1 + [H]       108.3
H              c1ccc(Cc2ccncc2)cc1            [c]1cc(Cc2ccccc2)ccn1 + [H]            107.1
acetamido      CC(=O)Nc1cnccc1Cc1ccccc1       CC(=O)Nc1[c]nccc1Cc1ccccc1 + [H]       107.1
mercapto       Sc1cnccc1Cc1ccccc1             Sc1[c]nccc1Cc1ccccc1 + [H]             107.3
tert-butyl     CC(C)(C)c1cnccc1Cc1ccccc1      CC(C)(C)c1[c]nccc1Cc1ccccc1 + [H]      104.5
amino          Nc1cnccc1Cc1ccccc1             Nc1[c]nccc1Cc1ccccc1 + [H]             106.4
nitro          O=[N+]([O-])c1cnccc1Cc1ccccc1  O=[N+]([O-])c1[c]nccc1Cc1ccccc1 + [H]  109.0
aminomethyl    NCc1cnccc1Cc1ccccc1            NCc1[c]nccc1Cc1ccccc1 + [H]            106.9
formyl         O=Cc1cnccc1Cc1ccccc1           O=Cc1[c]nccc1Cc1ccccc1 + [H]           107.1

Oxime formation with NO:

substituent      molecule                product                      reaction enthalpy (kcal/mol)
hydroxy          O=C(O)CC(=O)CO          O=C(O)CC(CO)=NO + O          -11.9
acetoxy          CC(=O)OCC(=O)CC(=O)O    CC(=O)OCC(CC(=O)O)=NO + O    -10.5
hydroxymethyl    O=C(O)CC(=O)CCO         O=C(O)CC(CCO)=NO + O         -10.4
tert-butyl       CC(C)(C)CC(=O)CC(=O)O   CC(C)(C)CC(CC(=O)O)=NO + O   -11.3
2-hydroxyethyl   O=C(O)CC(=O)CCCO        O=C(O)CC(CCCO)=NO + O        -10.5
mercapto         O=C(O)CC(=O)CS          O=C(O)CC(CS)=NO + O          -12.2
dimethylamino    CN(C)CC(=O)CC(=O)O      CN(C)CC(CC(=O)O)=NO + O      -11.5
cyclopropyl      O=C(O)CC(=O)CC1CC1      O=C(O)CC(CC1CC1)=NO + O      -11.7
acetamido        CC(=O)NCC(=O)CC(=O)O    CC(=O)NCC(CC(=O)O)=NO + O    -12.6
benzyl           O=C(O)CC(=O)CCc1ccccc1  O=C(O)CC(CCc1ccccc1)=NO + O  -11.0
vinyl            C=CCC(=O)CC(=O)O        C=CCC(CC(=O)O)=NO + O        -12.0
methoxycarbonyl  COC(=O)CC(=O)CC(=O)O    COC(=O)CC(CC(=O)O)=NO + O    -11.8

Proton affinity:

substituent    molecule                        product                              proton affinity (kcal/mol)
carboxy        CC(=O)NCNC(=O)C(N)C(=O)O        CC(=O)NCNC(=O)C([NH3+])C(=O)O        219.4
nitro          CC(=O)NCNC(=O)C(N)[N+](=O)[O-]  CC(=O)NCNC(=O)C([NH3+])[N+](=O)[O-]  214.3
carbamoyl      CC(=O)NCNC(=O)C(N)C(N)=O        CC(=O)NCNC(=O)C([NH3+])C(N)=O        221.2
aminomethyl    CC(=O)NCNC(=O)C(N)CN            CC(=O)NCNC(=O)C([NH3+])CN            235.4
dimethylamino  CC(=O)NCNC(=O)C(N)N(C)C         CC(=O)NCNC(=O)C([NH3+])N(C)C         228.9
tert-butyl     CC(=O)NCNC(=O)C(N)C(C)(C)C      CC(=O)NCNC(=O)C([NH3+])C(C)(C)C      226.9
chloro         CC(=O)NCNC(=O)C(N)Cl            CC(=O)NCNC(=O)C([NH3+])Cl            218.1
mercapto       CC(=O)NCNC(=O)C(N)S             CC(=O)NCNC(=O)C([NH3+])S             226.4
acetamido      CC(=O)NCNC(=O)C(N)NC(C)=O       CC(=O)NCNC(=O)C([NH3+])NC(C)=O       227.6
H              CC(=O)NCNC(=O)CN                CC(=O)NCNC(=O)C[NH3+]                228.0
hydroxymethyl  CC(=O)NCNC(=O)C(N)CO            CC(=O)NCNC(=O)C([NH3+])CO            224.6
benzyl         CC(=O)NCNC(=O)C(N)Cc1ccccc1     CC(=O)NCNC(=O)C([NH3+])Cc1ccccc1     228.5